# Calculated electron affinities of radicals (isolated molecules, 298.15 K, from a machine-learned potential, ±0.5 kcal/mol)

| radical | anion | electron affinity (kcal/mol) |
| --- | --- | --- |
| C[N]C1CCCCCCC1 | C[N-]C1CCCCCCC1 | 19.1 |
| CN=C(Cc1ccc([NH])cc1)OC | CN=C(Cc1ccc([NH-])cc1)OC | 40.0 |
| COC1CCCC1[O] | COC1CCCC1[O-] | 45.6 |
| CN(C)C(CC[O])CCBr | CN(C)C(CC[O-])CCBr | 50.3 |